Deprotonation enthalpy by substituent (computed, isolated molecules, 298.15 K, ±0.03 eV)

substituent	molecule	product	deprotonation enthalpy (eV)
4-cyanophenyl	C=C(C)CC(=O)Cc1ccc(C#N)cc1	C=C(C)[CH-]C(=O)Cc1ccc(C#N)cc1	14.876
2-hydroxyethyl	C=C(C)CC(=O)CCCO	C=C(C)[CH-]C(=O)CCCO	14.882
trifluoromethoxy	C=C(C)CC(=O)COC(F)(F)F	C=C(C)[CH-]C(=O)COC(F)(F)F	14.887
hydroxy	C=C(C)CC(=O)CO	C=C(C)[CH-]C(=O)CO	14.999
4-aminophenyl	C=C(C)CC(=O)Cc1ccc(N)cc1	C=C(C)[CH-]C(=O)Cc1ccc(N)cc1	15.299
ethyl	C=C(C)CC(=O)CCC	C=C(C)[CH-]C(=O)CCC	15.351
H	C=C(C)CC(C)=O	C=C(C)[CH-]C(C)=O	15.398